Electron affinities of radicals (calculated, gas phase, 298.15 K, from a machine-learned potential, ±0.5 kcal/mol)

radical: anion, electron affinity (kcal/mol)
[NH]c1ccc(CC(=O)Cl)cc1: [NH-]c1ccc(CC(=O)Cl)cc1, 46.3
N#C[CH]CC(=O)Cl: N#C[CH-]CC(=O)Cl, 49.1
Nc1ccc([CH]C(=O)Cl)cc1: Nc1ccc([CH-]C(=O)Cl)cc1, 54.6
N#CC[CH]C(=O)Cl: N#CC[CH-]C(=O)Cl, 70.0
N#Cc1ccc([CH]C(=O)Cl)cc1: N#Cc1ccc([CH-]C(=O)Cl)cc1, 74.5